Calculated tautomers (isolated molecules, 298.15 K, machine-learned potential, ±1.5 kJ/mol)

tautomer A,tautomer B,ΔH (A to B) (kJ/mol),ΔG (A to B) (kJ/mol),B at equilibrium (%)
Sc1ccc(S)nc1,S=c1ccc(S)c[nH]1,8,11,1
Sc1ccc(S)nc1,S=C1C=CC(=S)NC1,64,67,<1
Sc1ccc(S)nc1,S=C1C=CC(S)=NC1,96,98,<1
NCNC[N+](=O)[O-],NCNC=[N+]([O-])O,45,42,<1
CC(C)(C)CC(=N)O,CC(C)(C)C=C(N)O,59,58,<1
CC(C)(C)CC(=N)O,CC(C)(C)CC(N)=O,-47,-50,>99